Calculated reaction thermochemistry (gas phase, 298.15 K, ±0.04 eV):

reaction: type, heat of reaction (eV), Gibbs energy of reaction (eV)
CCC1C(F)N1B(O)O + methane (C) -> ethane (CC) + CC1C(F)N1B(O)O: exchange of groups with methane, 0.165, 0.131
CCC1C(F)N1B(O)O + chlorine (ClCl) -> OB(O)N1C(F)C1CCCl + hydrogen chloride (Cl): chlorination of a saturated carbon, -1.201, -1.176
CCC1C(Oc2ccccc2F)CCCC1C(=O)O + chlorine (ClCl) -> CC(Cl)C1C(Oc2ccccc2F)CCCC1C(=O)O + hydrogen chloride (Cl): chlorination of a saturated carbon, -1.281, -1.214
CCC1C(Oc2ccccc2F)CCCC1C(=O)O + chlorine (ClCl) -> O=C(O)C1CCCC(Oc2ccccc2F)C1CCCl + hydrogen chloride (Cl): chlorination of a saturated carbon, -1.205, -1.151